Isomers (computed, gas phase, 298.15 K, ±1.2 kJ/mol):

C14H24N2O4S

isomer: relative enthalpy (kJ/mol)
O=[N+]([O-])[C@@]12CCCC[C@@H]1C[C@@H](O[C@@]1(O)CNCSC1)CC2: 19
O=[N+]([O-])[C@@]12CCCC[C@@H]1C[C@H](O[C@@]1(O)CNCSC1)CC2: 37
O=[N+]([O-])[C@@]12CCCC[C@@H]1C[C@H](O[C@]1(O)CNCSC1)CC2: 22
O=[N+]([O-])[C@@]12CCCC[C@@H]1C[C@@H](O[C@]1(O)CNCSC1)CC2: 0

C9H10O2

C#C/C=C\[C@@H]1C[C@@H]1CC(=O)O: 3
C#C/C=C\[C@@H]1C[C@H]1CC(=O)O: 0
C#C/C=C/[C@@H]1C[C@H]1CC(=O)O: 4
C#C/C=C/[C@@H]1C[C@@H]1CC(=O)O: 3

C6H8O3

CC(=O)CC(=O)C(C)=O: 15
C=CCCC(=O)C(=O)O: 23
CCC(=O)C(=O)CC=O: 49
O=CC/C=C\C(=O)CO: 96
CC(=O)C(=O)C[C@@H]1CO1: 140
O=CCC(=O)/C=C/CO: 107
CC(=O)CC(=O)/C=C\O: 18
CC(=O)/C=C(\O)[C@@H]1CO1: 116
C=C/C(O)=C/C(=O)CO: 60
O=C(O)C(=O)CC1CC1: 49
C=C(C)CC(=O)C(=O)O: 11
CC(=O)/C=C(\O)C(C)=O: 0

C8H16FN2O3PS

C=CN1[C@@H](F)O[C@H](S(N)(=O)=O)C[C@@H]1P(C)C: 7
C=CN1[C@@H](F)O[C@@H](S(N)(=O)=O)C[C@@H]1P(C)C: 9
C=CN1[C@H](F)O[C@@H](S(N)(=O)=O)C[C@@H]1P(C)C: 0
C=CN1[C@H](F)O[C@H](S(N)(=O)=O)C[C@@H]1P(C)C: 10